Computed interaction energies (gas phase, molecules kept rigid in the shapes that they have in contact, zero with the same shapes far apart, machine-learned potential, ±0.004 eV):

N-methylacetamide (CNC(C)=O) and acetonitrile (CC#N), C···C:

distance (Å): energy (eV)
2.84: -0.160
3.04: -0.291
3.24: -0.320
3.44: -0.305
3.64: -0.272
3.94: -0.217
4.24: -0.171
4.74: -0.116
5.24: -0.080
6.24: -0.043
7.24: -0.026
9.24: -0.012

CNC(=O)O and methylamine (CN), H···N:

1.32: -0.179
1.52: -0.527
1.72: -0.601
1.92: -0.561
2.12: -0.482
2.42: -0.355
2.72: -0.252
3.22: -0.140
3.72: -0.078
4.72: -0.027
5.72: -0.009
7.72: -0.001

methyl formate (COC=O) and fluoromethane (CF), C···F:

2.78: -0.056
2.98: -0.128
3.18: -0.144
3.38: -0.135
3.58: -0.118
3.88: -0.092
4.18: -0.070
4.68: -0.045
5.18: -0.030
6.18: -0.015
7.18: -0.009
9.18: -0.004

acetic acid (CC(=O)O) and formamide (NC=O), H···O:

1.28: -0.174
1.48: -0.669
1.68: -0.771
1.88: -0.719
2.08: -0.617
2.38: -0.460
2.68: -0.335
3.18: -0.199
3.68: -0.124
4.68: -0.056
5.68: -0.029
7.68: -0.011